**Reaction enthalpies from bond strengths, calculated (isolated molecules, 298.15 K, bond dissociation enthalpies in kcal/mol, machine-learned potential, ±0.5 kcal/mol)**

CSC(=O)CC1CO1 + OO -> O=C(CC1CO1)SCO + O
Broken: C-H in CSC(=O)CC1CO1 95.7, O-O in OO 50.1
Formed: C-O in O=C(CC1CO1)SCO 90.0, H-O in O 118.6
ΔH = 145.8 - 208.6 = -62.8 kcal/mol

CSC(=O)CCF + OO -> O + CSC(=O)C(O)CF
Broken: H-C in CSC(=O)CCF 94.3, O-O in OO 50.1
Formed: H-O in O 118.6, C-O in CSC(=O)C(O)CF 89.2
ΔH = 144.4 - 207.8 = -63.4 kcal/mol

CSC(=O)CCN + S -> CS + NCCC(=O)S
Broken: C-S in CSC(=O)CCN 77.5, S-H in S 90.9
Formed: C-S in CS 74.4, S-H in NCCC(=O)S 88.7
ΔH = 168.4 - 163.1 = 5.3 kcal/mol

CSC(=O)CCO + CCl -> CCC(=O)SC + OCCl
Broken: C-C in CSC(=O)CCO 83.6, C-Cl in CCl 83.6
Formed: C-C in CCC(=O)SC 85.0, C-Cl in OCCl 83.2
ΔH = 167.2 - 168.2 = -1.0 kcal/mol

CSC(=O)CF + ClCl -> FCCl + CSC(=O)Cl
Broken: C-C in CSC(=O)CF 81.6, Cl-Cl in ClCl 57.8
Formed: C-Cl in FCCl 84.9, C-Cl in CSC(=O)Cl 79.0
ΔH = 139.4 - 163.9 = -24.5 kcal/mol